Computed electron affinities of radicals (isolated molecules, 298.15 K, ±0.5 kcal/mol)

{"radical": "CC(C)c1cccc(OC[S])c1", "anion": "CC(C)c1cccc(OC[S-])c1", "electron_affinity_kcal_per_mol": 58.9}